Tautomers, computed (isolated molecules, 298.15 K, ±0.2 to 0.7 kcal/mol)

tautomer A: tautomer B; ΔH (A to B) (kcal/mol); ΔG (A to B) (kcal/mol)
- NC(N)=S: N=C(N)S; 10.9; 10.2
- NCNC(=S)NC(=O)O: NCN=C(S)N=C(O)O; 22.6; 22.3
- NCNC(=S)NC(=O)O: NCNC(S)=NC(=O)O; 13.6; 13.2
- NCNC(=S)NC(=O)O: NCN=C(S)NC(=O)O; 13.3; 13.5
- NCNC(=S)NC(=O)O: NCNC(=S)N=C(O)O; 13.1; 12.8
- NCNC(=S)NCC(=O)O: NCNC(=S)NC=C(O)O; 20.3; 20.9
- NCNC(=S)NCC(=O)O: NCN=C(S)NC=C(O)O; 34.2; 33.3
- NCNC(=S)NCC(=O)O: NCNC(S)=NC=C(O)O; 29.2; 28.5
- NCNC(=S)NCC(=O)O: NCN=C(S)NCC(=O)O; 11.5; 11.4
- NCNC(=S)NOC(F)(F)F: NCNC(S)=NOC(F)(F)F; 4.9; 4.2
- NCNC(=S)NOC(F)(F)F: NCN=C(S)NOC(F)(F)F; 14.8; 14.9
- NNC(N)=S: NN=C(N)S; 8.8; 9.2
- NNC(N)=S: N=C(S)NN; 12.0; 12.2
- Nc1ccc(NC(=S)NC2CCC2)cc1: Nc1ccc(N=C(S)NC2CCC2)cc1; 9.3; 9.0
- Nc1ccc(NC(=S)NC2CCC2)cc1: Nc1ccc(NC(S)=NC2CCC2)cc1; 13.2; 13.0
- Nc1ccc(NC(=S)NS)cc1: Nc1ccc(N=C(S)NS)cc1; 8.5; 8.1
- Nc1ccc(NC(=S)NS)cc1: Nc1ccc(NC(S)=NS)cc1; 8.9; 8.4
- Nc1ccc(NC(=S)N[SiH3])cc1: Nc1ccc(N=C(S)N[SiH3])cc1; 9.2; 8.4
- Nc1ccc(NC(=S)N[SiH3])cc1: Nc1ccc(NC(S)=N[SiH3])cc1; 14.5; 13.4
- O=C(O)NC(=S)NC1CO1: O=C(O)NC(S)=NC1CO1; 10.2; 10.1
- O=C(O)NC(=S)NC1CO1: OC(O)=NC(=S)NC1CO1; 12.3; 12.6
- O=C(O)NC(=S)NC1CO1: OC(O)=NC(S)=NC1CO1; 20.1; 20.4
- O=C(O)NC(=S)NC1CO1: O=C(O)N=C(S)NC1CO1; 12.9; 12.5
- O=C(O)NC(=S)Nc1ccc(Cl)cc1: O=C(O)N=C(S)Nc1ccc(Cl)cc1; 11.2; 11.0
- O=C(O)NC(=S)Nc1ccc(Cl)cc1: OC(O)=NC(=S)Nc1ccc(Cl)cc1; 11.1; 11.4
- O=C(O)NC(=S)Nc1ccc(Cl)cc1: O=C(O)NC(S)=Nc1ccc(Cl)cc1; 8.6; 7.9
- O=C(O)NC(=S)Nc1ccc(Cl)cc1: OC(O)=NC(S)=Nc1ccc(Cl)cc1; 17.6; 17.5
- O=CNC(=S)NC=O: OC=NC(=S)N=CO; 26.2; 26.1
- O=CNC(=S)NC=O: O=CN=C(S)NC=O; 12.1; 12.3
- O=CNC(=S)NC=O: O=CN=C(S)N=CO; 21.1; 20.7
- O=CNC(=S)NC=O: O=CNC(=S)N=CO; 8.6; 8.7